# Geometry (calculated, gas phase, Å, at the energy minimum)

35
C13H12FN5O3S
C 0.3815 -0.8914 -2.9269
H 1.1338 2.7136 1.9333
H -0.0081 1.0963 3.7539
H 2.5846 -1.3321 -3.5121
S -1.3241 0.7236 -3.6642
C -0.0704 3.1512 0.2103
H 2.0205 0.4231 2.5434
C 1.1313 -1.0778 1.3581
H -2.7667 -0.2309 2.1246
N 0.0125 0.4836 -4.6355
N 0.8133 -0.3865 -4.1138
H 0.5107 4.0033 -0.1125
C 1.5777 -0.7126 0.0697
C 1.2651 -1.9054 -2.2376
O 2.6042 -1.7703 -2.6517
C 1.1940 -1.7137 -0.7597
H -1.4971 -1.6777 0.9374
H 1.3919 -0.9458 3.4569
O 0.5629 -2.6455 -0.0261
O -2.1653 -1.2313 0.4045
C -2.5845 -0.0453 1.0652
C -0.8217 -0.3875 -2.5069
H -1.3732 -0.6170 -1.6062
C -0.1256 0.4742 2.8654
H -0.9067 -0.2516 3.0811
H 0.8959 -2.9137 -2.4527
N -1.8822 1.8254 -0.2225
C 1.1928 -0.2817 2.6178
N 0.5170 -2.2383 1.3069
H -3.5222 0.2473 0.6013
F 2.2163 0.4054 -0.2405
N -1.1098 2.8495 -0.5636
C 0.2695 2.4299 1.3472
C -0.5074 1.3402 1.6940
C -1.6106 1.0891 0.8612
SMILES: OCc1nnccc1CCc1noc([C@H](O)c2csnn2)c1F

37
C12H18N4O2S
C 0.1190 0.6445 3.9505
H -3.4916 1.2172 3.5191
H -0.0850 1.8638 -2.1219
N 0.8612 -1.8567 -1.1884
C 0.4798 0.9287 -2.1060
O 1.8973 0.3252 5.5407
H -2.5085 -1.5660 -3.9630
C -1.4803 -1.5520 -4.3192
H 2.1472 1.2152 3.7066
N -1.9787 0.9497 4.8515
C -0.8346 -0.1847 -4.0690
C 0.4752 -1.5022 -2.5352
O 0.4039 0.6629 1.6279
H 1.7259 1.3712 -0.4053
C -0.3545 -0.2293 -2.6322
C -0.1657 0.7671 0.3080
H 0.0330 -2.0628 -0.6410
H 1.0688 0.4365 6.0248
H 1.3456 1.0673 -2.7594
H -0.9221 -0.0100 0.1980
H -1.2329 -0.3717 -1.9917
C -0.4377 0.7650 2.6506
C 1.5832 0.4056 4.1786
H -1.5443 0.6221 -4.2552
C -2.4293 1.0495 3.6214
H 1.8689 -0.5188 3.6672
S -0.5117 -2.7827 -3.3658
C 0.9736 0.6276 -0.6806
N -0.6538 0.7382 5.0022
H 1.4042 -1.3555 -3.0965
H 2.5875 -0.7195 -1.1335
H -1.4710 -1.8299 -5.3695
H -0.6633 1.7324 0.2147
H 1.8546 -1.0091 0.4348
N -1.7166 0.9666 2.4762
C 1.6342 -0.7608 -0.6020
H 0.0184 -0.0447 -4.7372
SMILES: OCc1nncnc1OC[C@H]1CN[C@H]2SCC[C@@H]2C1

37
C12H18N4O2S
H 2.2890 0.0161 2.2871
C 0.8449 1.6532 0.6396
H -3.0277 -1.6572 1.9810
C -1.0140 -1.6572 1.2394
C 0.6363 2.1236 -2.9840
C 1.1489 1.7849 -1.7044
H 1.4936 -2.1891 2.1502
O -1.0258 2.9462 -4.5187
N 2.3385 1.2608 -1.5707
H -1.2434 -0.0255 -0.1731
H -1.4403 0.4316 1.5151
H 3.9989 0.6639 -2.6597
C 1.2137 -0.1634 2.2903
H 1.8987 1.9153 0.7148
C -0.7303 2.7170 -3.1688
C -0.4337 -1.8353 2.6361
N 1.3598 1.9159 -4.0544
S -0.8396 -3.5416 3.1130
H -1.4667 2.0380 -2.7290
H 1.1709 -0.3929 0.1620
C 0.6213 0.1805 0.9147
H 0.7776 0.5004 3.0441
H -2.8980 -2.3026 0.3423
H -0.9457 -1.1485 3.3181
O 0.3589 2.0326 -0.6651
H 0.2639 2.2674 1.3251
H -0.2501 2.6693 -5.0235
N 2.5948 1.3824 -3.9434
C -0.8604 -0.2017 0.8338
C -2.4043 -2.2565 1.3134
H -1.9210 -4.3648 1.1182
H -0.7849 3.6512 -2.6025
C 3.0090 1.0909 -2.7310
C -2.2062 -3.6593 1.8962
H -3.0951 -4.0325 2.3976
N 0.9788 -1.5375 2.7331
H -0.4104 -2.2758 0.5630
SMILES: OCc1nncnc1OC[C@H]1CN[C@@H]2SCC[C@H]2C1